Calculated bond dissociation enthalpies (gas phase, 298.15 K, machine-learned potential, ±0.5 kcal/mol)

**O=C(O)Cc1ncon1**

| bond | radicals formed | bond dissociation enthalpy (kcal/mol) |
| --- | --- | --- |
| C-H | O=C(O)Cc1n[c]on1 + hydrogen atom ([H]) | 119.2 |
| O-H | [O]C(=O)Cc1ncon1 + hydrogen atom ([H]) | 110.6 |
| C-O | O=[C]Cc1ncon1 + hydroxyl radical ([OH]) | 109.6 |
| C-C | [CH2]C(=O)O + [c]1ncon1 | 106.6 |
| C-H | O=C(O)[CH]c1ncon1 + hydrogen atom ([H]) | 92.2 |
| C-C | O=[C]O + [CH2]c1ncon1 | 82.2 |

**CC(=C=O)c1ccncc1**

| bond | radicals formed | bond dissociation enthalpy (kcal/mol) |
| --- | --- | --- |
| C-H | CC(=C=O)c1[c]cncc1 + hydrogen atom ([H]) | 113.1 |
| C-H | CC(=C=O)c1c[c]ncc1 + hydrogen atom ([H]) | 107.1 |
| C-C | C[C]=C=O + [c]1ccncc1 | 105.5 |
| C-H | [CH2]C(=C=O)c1ccncc1 + hydrogen atom ([H]) | 92.3 |
| C-C | methyl radical ([CH3]) + O=C=[C]c1ccncc1 | 88.5 |

**CC(CN)C1CCC1**

| bond | radicals formed | bond dissociation enthalpy (kcal/mol) |
| --- | --- | --- |
| C-H | [CH2]C(CN)C1CCC1 + hydrogen atom ([H]) | 101.6 |
| C-H | CC(CN)C1[CH]CC1 + hydrogen atom ([H]) | 100.4 |
| C-H | CC(CN)C1C[CH]C1 + hydrogen atom ([H]) | 100.1 |
| N-H | CC(C[NH])C1CCC1 + hydrogen atom ([H]) | 99.1 |
| C-H | CC(CN)[C]1CCC1 + hydrogen atom ([H]) | 98.3 |
| C-H | C[C](CN)C1CCC1 + hydrogen atom ([H]) | 97.4 |
| C-H | CC([CH]N)C1CCC1 + hydrogen atom ([H]) | 92.3 |
| C-C | C[CH]CN + [CH]1CCC1 | 89.6 |
| C-C | methyl radical ([CH3]) + NC[CH]C1CCC1 | 88.4 |
| C-N | [CH2]C(C)C1CCC1 + amino radical ([NH2]) | 85.4 |
| C-C | C[CH]C1CCC1 + [CH2]N | 80.6 |